# Bond lengths and angles (computed, isolated molecules, atoms numbered as in the SMILES, hydrogens last)

## Brc1ccc2cc(CNC3C[C@H]4CCCC[C@@H]4C3)ccc2c1

{"bond": "Br1-C2", "length_angstrom": 1.890}
{"bond": "C2:C3", "length_angstrom": 1.410}
{"bond": "C3:C4", "length_angstrom": 1.371}
{"bond": "C4:C5", "length_angstrom": 1.416}
{"bond": "C5:C6", "length_angstrom": 1.418}
{"bond": "C6:C7", "length_angstrom": 1.371}
{"bond": "C7-C8", "length_angstrom": 1.502}
{"bond": "C8-N9", "length_angstrom": 1.458}
{"bond": "N9-C10", "length_angstrom": 1.462}
{"bond": "C10-C11", "length_angstrom": 1.549}
{"bond": "C11-C12", "length_angstrom": 1.526}
{"bond": "C12-C13", "length_angstrom": 1.517}
{"bond": "C13-C14", "length_angstrom": 1.530}
{"bond": "C14-C15", "length_angstrom": 1.529}
{"bond": "C15-C16", "length_angstrom": 1.530}
{"bond": "C16-C17", "length_angstrom": 1.517}
{"bond": "C17-C18", "length_angstrom": 1.523}
{"bond": "C7:C19", "length_angstrom": 1.419}
{"bond": "C19:C20", "length_angstrom": 1.368}
{"bond": "C20:C21", "length_angstrom": 1.419}
{"bond": "C21:C22", "length_angstrom": 1.416}
{"bond": "C22:C2", "length_angstrom": 1.368}
{"bond": "C21:C5", "length_angstrom": 1.417}
{"bond": "C18-C10", "length_angstrom": 1.544}
{"bond": "C17-C12", "length_angstrom": 1.525}

{"angle": "Br1-C2-C3", "value_degrees": 118.4}
{"angle": "Br1-C2-C22", "value_degrees": 119.8}
{"angle": "C3-C2-C22", "value_degrees": 121.8}
{"angle": "C2-C3-C4", "value_degrees": 119.1}
{"angle": "C3-C4-C5", "value_degrees": 121.1}
{"angle": "C4-C5-C6", "value_degrees": 121.9}
{"angle": "C4-C5-C21", "value_degrees": 119.0}
{"angle": "C6-C5-C21", "value_degrees": 119.1}
{"angle": "C5-C6-C7", "value_degrees": 121.3}
{"angle": "C6-C7-C8", "value_degrees": 121.4}
{"angle": "C6-C7-C19", "value_degrees": 119.2}
{"angle": "C8-C7-C19", "value_degrees": 119.4}
{"angle": "C7-C8-N9", "value_degrees": 110.7}
{"angle": "C8-N9-C10", "value_degrees": 112.5}

## Brc1ccc2cc(CN[C@@H]3C[C@@H]4CCCC[C@@H]4C3)ccc2c1

{"bond": "Br1-C2", "length_angstrom": 1.890}
{"bond": "C2:C3", "length_angstrom": 1.410}
{"bond": "C3:C4", "length_angstrom": 1.371}
{"bond": "C4:C5", "length_angstrom": 1.416}
{"bond": "C5:C6", "length_angstrom": 1.418}
{"bond": "C6:C7", "length_angstrom": 1.371}
{"bond": "C7-C8", "length_angstrom": 1.502}
{"bond": "C8-N9", "length_angstrom": 1.458}
{"bond": "N9-C10", "length_angstrom": 1.463}
{"bond": "C10-C11", "length_angstrom": 1.544}
{"bond": "C11-C12", "length_angstrom": 1.530}
{"bond": "C12-C13", "length_angstrom": 1.529}
{"bond": "C13-C14", "length_angstrom": 1.524}
{"bond": "C14-C15", "length_angstrom": 1.525}
{"bond": "C15-C16", "length_angstrom": 1.526}
{"bond": "C16-C17", "length_angstrom": 1.526}
{"bond": "C17-C18", "length_angstrom": 1.533}
{"bond": "C7:C19", "length_angstrom": 1.419}
{"bond": "C19:C20", "length_angstrom": 1.369}
{"bond": "C20:C21", "length_angstrom": 1.418}
{"bond": "C21:C22", "length_angstrom": 1.416}
{"bond": "C22:C2", "length_angstrom": 1.368}
{"bond": "C21:C5", "length_angstrom": 1.417}
{"bond": "C18-C10", "length_angstrom": 1.542}
{"bond": "C17-C12", "length_angstrom": 1.535}

{"angle": "Br1-C2-C3", "value_degrees": 118.5}
{"angle": "Br1-C2-C22", "value_degrees": 119.7}
{"angle": "C3-C2-C22", "value_degrees": 121.8}
{"angle": "C2-C3-C4", "value_degrees": 119.1}
{"angle": "C3-C4-C5", "value_degrees": 121.1}
{"angle": "C4-C5-C6", "value_degrees": 122.0}
{"angle": "C4-C5-C21", "value_degrees": 118.9}
{"angle": "C6-C5-C21", "value_degrees": 119.1}
{"angle": "C5-C6-C7", "value_degrees": 121.3}
{"angle": "C6-C7-C8", "value_degrees": 121.4}
{"angle": "C6-C7-C19", "value_degrees": 119.2}
{"angle": "C8-C7-C19", "value_degrees": 119.4}
{"angle": "C7-C8-N9", "value_degrees": 111.0}
{"angle": "C8-N9-C10", "value_degrees": 112.2}